Conformers (computed, gas phase, atoms numbered as in the SMILES, hydrogens last, from a machine-learned potential, ±0.004 eV)

CCC[P@](C)/C=C/[C@@H]1CC[C@H]2OC[C@@H](OC)[C@H]2C1:

| conformer | shape | relative energy (eV) |
| --- | --- | --- |
| 1 | C1-C2-C3-P4 -180°; C2-C3-P4-C5 174°; C3-P4-C6-C7 -130°; C6-C7-C8-C9 137°; C13-C14-O15-C16 -71°; C7 on C8 axial; O12 on C11 axial; C14 on C17 equatorial | 0.000 |
| 2 | C1-C2-C3-P4 179°; C2-C3-P4-C5 174°; C3-P4-C6-C7 -128°; C6-C7-C8-C9 -120°; C13-C14-O15-C16 -70°; C7 on C8 axial; O12 on C11 axial; C14 on C17 equatorial | 0.014 |
| 3 | C1-C2-C3-P4 -178°; C2-C3-P4-C5 -174°; C3-P4-C6-C7 -12°; C6-C7-C8-C9 -16°; C13-C14-O15-C16 -171°; C7 on C8 axial; O12 on C11 axial; C14 on C17 equatorial | 0.030 |
| 4 | C1-C2-C3-P4 -178°; C2-C3-P4-C5 -78°; C3-P4-C6-C7 120°; C6-C7-C8-C9 -14°; C13-C14-O15-C16 -71°; C7 on C8 axial; O12 on C11 axial; C14 on C17 equatorial | 0.056 |
| 5 | C1-C2-C3-P4 -177°; C2-C3-P4-C5 -174°; C3-P4-C6-C7 -12°; C6-C7-C8-C9 -15°; C13-C14-O15-C16 -71°; C7 on C8 axial; O12 on C11 axial; C14 on C17 equatorial | 0.065 |

CCC[P@](C)/C=C/[C@@H]1CC[C@@H]2OC[C@H](OC)[C@@H]2C1:

| conformer | shape | relative energy (eV) |
| --- | --- | --- |
| 1 | C1-C2-C3-P4 -176°; C2-C3-P4-C5 -73°; C3-P4-C6-C7 -128°; C6-C7-C8-C9 -119°; C13-C14-O15-C16 170°; C7 on C8 equatorial; O12 on C11 axial; C14 on C17 equatorial | 0.000 |
| 2 | C1-C2-C3-P4 -179°; C2-C3-P4-C5 175°; C3-P4-C6-C7 -122°; C6-C7-C8-C9 5°; C13-C14-O15-C16 69°; C7 on C8 equatorial; O12 on C11 axial; C14 on C17 equatorial | 0.023 |
| 3 | C1-C2-C3-P4 -68°; C2-C3-P4-C5 -76°; C3-P4-C6-C7 -135°; C6-C7-C8-C9 -122°; C13-C14-O15-C16 171°; C7 on C8 equatorial; O12 on C11 axial; C14 on C17 equatorial | 0.024 |
| 4 | C1-C2-C3-P4 179°; C2-C3-P4-C5 52°; C3-P4-C6-C7 -119°; C6-C7-C8-C9 -119°; C13-C14-O15-C16 171°; C7 on C8 equatorial; O12 on C11 axial; C14 on C17 equatorial | 0.032 |
| 5 | C1-C2-C3-P4 -65°; C2-C3-P4-C5 -70°; C3-P4-C6-C7 -17°; C6-C7-C8-C9 -119°; C13-C14-O15-C16 170°; C7 on C8 equatorial; O12 on C11 axial; C14 on C17 equatorial | 0.051 |

C=C[C@H]1[C@H]([P@@](C)COCC)N[C@@H](O)[C@]1(CC)OCOC=O:

| conformer | shape | relative energy (eV) |
| --- | --- | --- |
| 1 | C1-C2-C3-C4 126°; C3-C4-P5-C6 76°; C4-P5-C7-O8 69°; P5-C7-O8-C9 175°; C7-O8-C9-C10 179°; hydrogen bond N11-H···O8 2.23 Å | 0.000 |
| 2 | C1-C2-C3-C4 137°; C3-C4-P5-C6 -47°; C4-P5-C7-O8 176°; P5-C7-O8-C9 -81°; C7-O8-C9-C10 175° | 0.024 |
| 3 | C1-C2-C3-C4 -41°; C3-C4-P5-C6 67°; C4-P5-C7-O8 -174°; P5-C7-O8-C9 -172°; C7-O8-C9-C10 -74° | 0.029 |
| 4 | C1-C2-C3-C4 131°; C3-C4-P5-C6 -46°; C4-P5-C7-O8 175°; P5-C7-O8-C9 178°; C7-O8-C9-C10 180° | 0.059 |
| 5 | C1-C2-C3-C4 130°; C3-C4-P5-C6 -178°; C4-P5-C7-O8 76°; P5-C7-O8-C9 169°; C7-O8-C9-C10 74° | 0.098 |

CS[C@H]1CC[C@H]2[C@@H](C1)C[C@](Cl)(NN)[C@H]1CN[C@@H](CO)O[C@H]21:

| conformer | shape | relative energy (eV) |
| --- | --- | --- |
| 1 | C1-S2-C3-C4 70°; C9-C10-N12-N13 60°; C10-N12-N13-H37 37°; N16-C17-C18-O19 -59°; C17-C18-O19-H46 -76°; S2 on C3 axial; C21 on C6 axial; C9 on C7 equatorial; C5 on C6 equatorial; C8 on C7 axial; Cl11 on C10 axial; N12 on C10 equatorial; C15 on C14 equatorial; O20 on C21 equatorial; C10 on C14 equatorial; C18 on C17 axial; C6 on C21 equatorial | 0.000 |
| 2 | C1-S2-C3-C4 56°; C9-C10-N12-N13 169°; C10-N12-N13-H37 162°; N16-C17-C18-O19 175°; C17-C18-O19-H46 -34°; hydrogen bond O19-H···O20 2.15 Å | 0.045 |
| 3 | C1-S2-C3-C4 169°; C9-C10-N12-N13 55°; C10-N12-N13-H37 -158°; N16-C17-C18-O19 180°; C17-C18-O19-H46 177°; S2 on C3 axial; C21 on C6 axial; C9 on C7 equatorial; C5 on C6 equatorial; C8 on C7 axial; Cl11 on C10 axial; N12 on C10 equatorial; C15 on C14 equatorial; O20 on C21 equatorial; C10 on C14 equatorial; C18 on C17 axial; C6 on C21 equatorial | 0.120 |
| 4 | C1-S2-C3-C4 -61°; C9-C10-N12-N13 -179°; C10-N12-N13-H37 159°; N16-C17-C18-O19 -179°; C17-C18-O19-H46 -51° | 0.161 |
| 5 | C1-S2-C3-C4 71°; C9-C10-N12-N13 -63°; C10-N12-N13-H37 34°; N16-C17-C18-O19 176°; C17-C18-O19-H46 -36°; S2 on C3 axial; C21 on C6 axial; C9 on C7 equatorial; C5 on C6 equatorial; C8 on C7 axial; Cl11 on C10 axial; N12 on C10 equatorial; C15 on C14 equatorial; O20 on C21 equatorial; C10 on C14 equatorial; C18 on C17 axial; C6 on C21 equatorial; hydrogen bond O19-H···O20 2.19 Å | 0.171 |

CS[C@H]1CC[C@H]2[C@@H](C1)C[C@@](Cl)(NN)[C@@H]1CN[C@H](CO)O[C@H]21:

| conformer | shape | relative energy (eV) |
| --- | --- | --- |
| 1 | C1-S2-C3-C4 166°; C9-C10-N12-N13 -180°; C10-N12-N13-H37 -159°; N16-C17-C18-O19 -61°; C17-C18-O19-H46 -55° | 0.000 |
| 2 | C1-S2-C3-C4 165°; C9-C10-N12-N13 -175°; C10-N12-N13-H37 38°; N16-C17-C18-O19 178°; C17-C18-O19-H46 52° | 0.016 |
| 3 | C1-S2-C3-C4 166°; C9-C10-N12-N13 180°; C10-N12-N13-H37 -162°; N16-C17-C18-O19 -50°; C17-C18-O19-H46 39°; hydrogen bond O19-H···N16 2.18 Å | 0.073 |
| 4 | C1-S2-C3-C4 -71°; C9-C10-N12-N13 -174°; C10-N12-N13-H37 37°; N16-C17-C18-O19 178°; C17-C18-O19-H46 56° | 0.118 |
| 5 | C1-S2-C3-C4 -72°; C9-C10-N12-N13 -170°; C10-N12-N13-H37 32°; N16-C17-C18-O19 -178°; C17-C18-O19-H46 54° | 0.167 |

CC(=O)Nc1cc([SiH3])on1:

| conformer | shape | relative energy (eV) |
| --- | --- | --- |
| 1 | C1-C2-N4-C5 -179°; C2-N4-C5-C6 0° | 0.000 |
| 2 | C1-C2-N4-C5 0°; C2-N4-C5-C6 179° | 0.132 |
| 3 | C1-C2-N4-C5 0°; C2-N4-C5-C6 0° | 0.169 |
| 4 | C1-C2-N4-C5 177°; C2-N4-C5-C6 -180° | 0.308 |